Geometry and vibrations, calculated (isolated molecules, Å, at the energy minimum)

C[C@H](c1cccc2c1CCCS2)[C@H]1CCCCCN(CO)C1, C19H29NOS:

Vibrational wavenumbers, cm⁻¹: 19, 23, 42, 61, 71, 88, 105, 121, 146, 183, 190, 210, 231, 232, 251, 268, 277, 296, 310, 316, 326, 344, 362, 377, 386, 422, 448, 454, 476, 490, 502, 516, 564, 587, 614, 665, 683, 716, 734, 763, 782, 790, 807, 817, 842, 856, 862, 871, 909, 924, 935, 953, 959, 977, 984, 990, 995, 1003, 1031, 1042, 1051, 1064, 1074, 1084, 1102, 1123, 1129, 1137, 1142, 1153, 1161, 1165, 1186, 1190, 1204, 1212, 1221, 1239, 1265, 1283, 1288, 1292, 1301, 1305, 1322, 1326, 1333, 1342, 1359, 1366, 1375, 1380, 1382, 1390, 1393, 1397, 1401, 1402, 1414, 1418, 1425, 1438, 1472, 1478, 1480, 1484, 1486, 1489, 1491, 1494, 1496, 1497, 1507, 1513, 1520, 1523, 1615, 1632, 2964, 2981, 2997, 3007, 3022, 3029, 3035, 3036, 3037, 3039, 3044, 3049, 3050, 3054, 3059, 3068, 3073, 3077, 3084, 3090, 3107, 3111, 3119, 3120, 3124, 3175, 3191, 3207, 3836
Zero-point energy: 285.1 kcal/mol
Entropy at 298.15 K (vibrations below 60 cm^-1 counted as 60): 628.5 J/(mol K)
Rotational constants (GHz): 0.375, 0.166, 0.149

51
C[C@H](c1cccc2c1CCCS2)[C@H]1CCCCCN(CO)C1
H 2.1995 -3.4339 0.3872
H 0.7663 3.1282 1.5279
H -0.6871 3.7132 0.7174
C -1.3785 1.3547 -0.5641
H 0.7308 0.5970 -2.0433
H 0.8559 -0.0934 -4.3675
C -0.2130 2.8342 1.1524
S -2.8347 -0.1398 -4.0912
H -1.0656 -0.6081 1.3045
C -1.3894 0.8783 -1.8945
H -1.8638 -1.4975 3.4461
H -0.1182 -2.8434 1.2302
H -1.1537 1.1734 -5.1907
H 1.5091 -2.0143 -0.3344
H -1.1838 -0.5178 -5.6980
H -0.8105 2.5290 2.0089
C -0.1054 0.8360 -2.6966
C -2.5711 1.4313 0.1505
H 0.0976 1.8381 -3.0902
N 0.6118 -1.2562 2.4337
H 0.7244 -0.2064 -0.2166
C 0.0694 -1.5147 3.7348
H 4.1520 0.2683 0.7792
C 3.1427 -1.5979 1.0214
C -0.1308 -0.2185 1.7315
H 0.7203 -2.2136 4.2549
O -1.2167 -2.1334 3.7585
C -0.1047 -0.1531 -3.8525
H 3.2331 -1.6170 2.1097
H 2.3665 1.8062 0.7228
H 0.0391 -0.5724 4.2857
C -2.6139 0.4916 -2.4582
H 1.1259 -3.2397 2.4013
C -1.2189 0.1449 -4.8348
H -2.5679 1.8070 1.1632
C 1.9081 -2.4040 0.6028
H -4.7289 0.2627 -2.1782
H -0.4013 0.5277 2.4833
H 0.5836 2.1515 -0.6749
C -3.7975 0.5636 -1.7166
H 3.1103 -0.1519 -0.5604
C -0.0666 1.7370 0.0993
C 3.1723 -0.1494 0.5340
C 0.6707 0.4787 0.6298
C -3.7759 1.0337 -0.4183
H -0.2155 -1.1719 -3.4762
H 4.0333 -2.0876 0.6229
C 0.8190 -2.4852 1.6754
H -4.6941 1.1014 0.1481
C 2.1065 0.8043 1.0744
H 2.1589 0.8291 2.1650

C[C@H](c1cccc2c1NCCCC2)[C@@H]1CCNC1, C16H24N2:

Vibrational wavenumbers, cm⁻¹: 6, 42, 52, 89, 102, 117, 145, 191, 237, 245, 257, 271, 292, 301, 338, 348, 372, 425, 445, 463, 511, 544, 567, 583, 590, 618, 648, 704, 735, 772, 783, 801, 810, 833, 857, 880, 891, 898, 921, 942, 955, 962, 980, 981, 995, 1000, 1015, 1035, 1060, 1077, 1099, 1109, 1119, 1124, 1133, 1148, 1166, 1186, 1193, 1210, 1220, 1235, 1250, 1258, 1280, 1283, 1291, 1297, 1312, 1316, 1320, 1327, 1341, 1351, 1377, 1380, 1393, 1400, 1405, 1410, 1413, 1442, 1468, 1479, 1484, 1489, 1494, 1497, 1502, 1504, 1509, 1510, 1524, 1528, 1640, 1645, 2925, 2950, 2975, 3003, 3021, 3025, 3028, 3029, 3057, 3063, 3070, 3074, 3080, 3082, 3094, 3104, 3109, 3110, 3116, 3170, 3179, 3200, 3539, 3603
Zero-point energy: 237.8 kcal/mol
Entropy at 298.15 K (vibrations below 60 cm^-1 counted as 60): 535.3 J/(mol K)
Rotational constants (GHz): 0.695, 0.266, 0.237

42
C[C@H](c1cccc2c1NCCCC2)[C@@H]1CCNC1
H -0.8173 -0.6534 -3.5472
H -1.9956 -0.8767 -2.2471
H 4.0864 1.4897 -1.3740
H 3.4639 -0.6554 -2.2498
C 1.7857 0.2297 -3.2911
H -0.7763 2.6332 -1.1025
C 0.0672 -2.1411 1.6420
C 2.0469 1.2978 -1.1327
H -1.7705 3.6277 0.9162
H -2.8417 -1.2288 2.6838
C 0.9771 0.9316 -2.1688
H -0.1672 -0.5366 3.9533
C 3.2372 0.2665 -2.8046
H 3.9581 0.3632 -3.6141
H 0.4364 -3.0658 1.1971
H -1.3221 -3.1583 2.8985
H -0.7369 -1.8996 -0.2178
C -0.1407 0.0562 -1.5987
C -0.9949 -1.2284 3.7744
C -1.1103 -0.1865 0.7525
N 3.2513 1.4431 -1.9419
H 2.1282 0.4783 -0.3997
C -0.4979 -2.4511 3.0173
C -0.7587 0.6296 -0.3382
H 1.8219 2.2126 -0.5892
H -1.3557 -1.5497 4.7532
H 1.6862 0.7674 -4.2316
H -1.7173 0.7286 -2.9120
N -0.9306 -1.5877 0.7188
H 0.2786 -2.9508 3.6013
C -1.5829 2.5641 0.8729
C -1.6864 0.3768 1.9045
H -2.3475 2.1789 2.8407
C -2.1249 -0.4894 3.0532
C -1.9002 1.7501 1.9530
C -1.0263 1.9981 -0.2630
C -1.2292 -0.2085 -2.6414
H 0.3396 -0.8959 -1.3477
H 1.4484 -0.7935 -3.4563
H -2.6523 0.1434 3.7677
H 0.9222 -1.4595 1.7406
H 0.5480 1.8501 -2.5716

C[C@H](c1cccc2ccc3nnoc3c12)[C@H]1CNc2nn[nH]c2C1, C17H16N6O:

Vibrational wavenumbers, cm⁻¹: 13, 33, 35, 75, 100, 137, 144, 177, 190, 213, 234, 256, 266, 277, 289, 321, 348, 368, 396, 430, 446, 465, 501, 509, 517, 527, 536, 552, 594, 622, 634, 643, 657, 678, 691, 728, 732, 751, 769, 776, 780, 813, 828, 845, 890, 921, 927, 933, 964, 974, 984, 997, 1016, 1033, 1044, 1052, 1090, 1094, 1104, 1119, 1133, 1144, 1159, 1192, 1196, 1210, 1214, 1230, 1250, 1261, 1279, 1292, 1297, 1310, 1336, 1343, 1358, 1374, 1378, 1383, 1409, 1410, 1414, 1427, 1464, 1466, 1477, 1489, 1491, 1504, 1508, 1513, 1573, 1574, 1629, 1638, 1664, 1670, 2963, 3012, 3029, 3039, 3074, 3100, 3109, 3123, 3130, 3181, 3188, 3191, 3205, 3225, 3579, 3672
Zero-point energy: 199.4 kcal/mol
Entropy at 298.15 K (vibrations below 60 cm^-1 counted as 60): 573.2 J/(mol K)
Rotational constants (GHz): 0.444, 0.147, 0.132

40
C[C@H](c1cccc2ccc3nnoc3c12)[C@H]1CNc2nn[nH]c2C1
H -0.9468 2.1590 1.5916
C 4.7118 0.0244 0.3907
C 1.0305 2.9855 1.5388
C 0.0988 1.9440 1.4174
H 3.0912 3.5399 1.4162
C -1.5295 -0.1194 -0.2275
O 1.8144 -2.0175 0.2426
C 2.3643 2.7446 1.3236
C 3.7731 -1.0188 0.2511
C 2.4235 -0.8474 0.4640
C -1.3683 -0.5364 2.2791
C 4.2108 1.2398 0.7467
H 5.7630 -0.1463 0.2176
C -2.6548 -1.1702 -0.3198
C -0.7353 -0.0594 -1.5389
H -0.1250 -1.3674 0.7682
H -0.3308 -1.0608 -1.7461
N -4.5786 -1.1861 -3.4674
H -1.9681 0.3517 2.4803
C 2.8110 1.4548 0.9722
H -1.1042 0.4950 -3.5128
C -3.2598 -1.0531 -1.6728
H 4.8714 2.0871 0.8680
C -2.7475 -0.3281 -2.7154
C 0.4738 0.6581 1.0789
N 2.8814 -2.9489 -0.1265
H -2.0354 -1.3964 2.2608
H -2.2400 -2.1703 -0.1576
H 0.1002 0.6298 -1.4297
C 1.8524 0.4031 0.8451
C -0.5990 -0.4083 0.9618
N -1.5824 0.4227 -2.6275
N -4.4049 -1.5607 -2.1927
H -5.0917 -2.1549 -1.7652
H -0.6756 -0.6690 3.1089
H -3.3956 -0.9960 0.4618
H 0.6917 3.9771 1.8025
N -3.5621 -0.4260 -3.7928
H -1.9937 0.8624 -0.0888
N 3.9656 -2.3377 -0.1067

C[C@H](c1cccc2ccc3nnoc3c12)[C@@H]1CNc2nn[nH]c2C1, C17H16N6O:

Vibrational wavenumbers, cm⁻¹: 28, 41, 46, 75, 109, 140, 168, 180, 209, 215, 231, 261, 276, 290, 306, 325, 345, 370, 386, 434, 450, 478, 497, 508, 522, 532, 540, 578, 594, 609, 637, 651, 657, 678, 690, 726, 732, 748, 766, 774, 778, 814, 827, 845, 886, 925, 926, 930, 966, 974, 992, 996, 1009, 1017, 1036, 1053, 1086, 1096, 1103, 1115, 1139, 1148, 1155, 1191, 1196, 1212, 1218, 1235, 1250, 1278, 1280, 1290, 1300, 1307, 1327, 1340, 1363, 1371, 1386, 1392, 1406, 1413, 1417, 1428, 1464, 1466, 1473, 1488, 1492, 1504, 1514, 1521, 1571, 1572, 1631, 1639, 1665, 1667, 2976, 3028, 3047, 3052, 3063, 3078, 3087, 3120, 3124, 3182, 3191, 3198, 3213, 3225, 3577, 3673
Zero-point energy: 199.7 kcal/mol
Entropy at 298.15 K (vibrations below 60 cm^-1 counted as 60): 568.2 J/(mol K)
Rotational constants (GHz): 0.399, 0.172, 0.141

40
C[C@H](c1cccc2ccc3nnoc3c12)[C@@H]1CNc2nn[nH]c2C1
H -0.8877 2.8936 -0.5196
H -0.4108 0.4550 -3.1748
H -0.8129 -5.0641 -1.2284
H 1.9077 1.3724 -2.5666
C 0.9638 -3.3539 1.0408
C 0.9615 -2.1066 0.4565
H -0.3609 0.2794 0.9109
N 1.6808 -3.2514 2.2159
H -2.9775 2.6142 0.7530
C -0.3231 -2.9674 -1.3593
C -1.4924 2.6935 2.0948
H 0.3433 -5.4341 0.9471
O 1.6508 -1.2734 1.2438
C 1.2468 1.7551 -1.7899
N 2.0929 -2.0878 2.3777
H 1.7600 2.5751 -1.2897
C -0.1387 2.6268 2.2972
H 1.5124 1.3006 1.9286
H 0.3652 2.1710 -2.2742
H 1.8482 0.3298 -0.3428
N 0.0204 3.2676 3.4809
C 0.3125 -1.8309 -0.7799
H -1.4698 -3.6787 -3.0365
H 1.4570 2.7152 0.8793
N -2.0814 3.3572 3.1177
C 0.0227 1.1513 0.3757
C 0.8403 1.9709 1.3899
N -2.1390 2.1144 1.0076
C 0.2759 -0.5651 -1.4351
C 0.9065 0.6529 -0.7896
C -1.2079 1.9291 -0.1046
H -1.5118 -1.4917 -4.1779
C -0.3781 -0.4863 -2.6469
H 0.8589 3.4333 4.0070
C -0.9863 -2.8174 -2.5963
N -1.1473 3.7080 3.9679
H -1.7147 1.3671 -0.8892
C 0.3253 -4.4699 0.4632
C -0.3039 -4.2531 -0.7264
C -1.0084 -1.6016 -3.2277

C[C@H](c1cccc2ccccc12)[C@@H]1CCC[C@@H]([N+](=O)[O-])C1, C18H21NO2:

Vibrational wavenumbers, cm⁻¹: 16, 24, 26, 66, 84, 112, 153, 172, 177, 192, 213, 242, 248, 278, 326, 336, 359, 398, 410, 441, 464, 475, 499, 512, 526, 537, 578, 587, 641, 664, 726, 733, 742, 754, 791, 801, 806, 819, 831, 864, 874, 876, 897, 923, 930, 940, 964, 971, 988, 997, 1002, 1011, 1039, 1048, 1055, 1079, 1082, 1102, 1118, 1121, 1160, 1167, 1178, 1186, 1196, 1218, 1229, 1262, 1268, 1282, 1298, 1306, 1312, 1332, 1344, 1354, 1374, 1381, 1385, 1391, 1393, 1402, 1408, 1415, 1417, 1428, 1475, 1490, 1494, 1497, 1502, 1502, 1510, 1520, 1555, 1608, 1626, 1639, 1670, 3024, 3033, 3035, 3038, 3044, 3054, 3085, 3092, 3095, 3097, 3101, 3115, 3121, 3128, 3171, 3175, 3180, 3188, 3200, 3202, 3212
Zero-point energy: 224.7 kcal/mol
Entropy at 298.15 K (vibrations below 60 cm^-1 counted as 60): 565.8 J/(mol K)
Rotational constants (GHz): 0.424, 0.253, 0.201

42
C[C@H](c1cccc2ccccc12)[C@@H]1CCC[C@@H]([N+](=O)[O-])C1
C 0.4202 1.7030 -4.0303
H 2.2350 0.6257 -3.5643
H 0.9349 -0.6765 3.5176
C -2.2265 2.7191 -1.6320
H 2.2057 -2.6859 2.7924
H 1.6925 1.1887 2.8153
H -0.1241 -2.0449 3.2611
H -2.8987 3.2223 -2.3143
C -0.4655 1.3821 0.1257
C -0.7296 2.2448 -3.5224
C 0.4177 0.6588 1.1250
H -1.4880 -0.9657 -0.0343
H 1.8825 -3.5653 0.4685
C 1.3236 1.0495 -3.1667
H 1.7801 0.4532 -1.1954
N -0.3517 -3.2257 -0.9866
C 1.0822 -3.0459 0.9968
H -1.8910 1.8960 1.6210
H 0.1140 1.9763 2.8268
H -3.4253 3.0654 0.0955
C -2.5175 2.6296 -0.2973
C 0.5268 -1.3310 2.7485
C -0.8897 -1.5025 0.7030
C 0.9283 1.6394 2.1840
H 0.8442 -1.6039 -0.6025
C -1.6343 1.9595 0.5714
H -1.4307 2.7543 -4.1706
C -1.0351 2.1519 -2.1413
H -1.5382 -2.2317 1.1903
C 1.0561 0.9467 -1.8259
H 2.3589 -1.4152 1.6004
H 0.6384 1.7745 -5.0864
C 0.2308 -2.2611 0.0087
H 0.4476 -3.7985 1.4692
C -0.1345 1.4824 -1.2624
H -1.1836 -0.1267 2.3023
H 1.3614 2.5173 1.7066
O 0.0803 -3.1859 -2.1290
C 1.6459 -2.1058 2.0586
O -1.2041 -4.0042 -0.5860
H 1.2909 0.2724 0.6031
C -0.3299 -0.5370 1.7557

C[C@H](c1cccc2ccccc12)N(O)c1ccc(C(C)(C)C)cc1, C22H25NO:

Vibrational wavenumbers, cm⁻¹: 20, 28, 36, 59, 79, 89, 122, 166, 168, 182, 191, 226, 232, 244, 257, 268, 279, 291, 309, 323, 333, 337, 352, 380, 410, 417, 430, 444, 454, 474, 483, 489, 520, 541, 560, 574, 596, 634, 645, 678, 689, 734, 748, 759, 772, 793, 803, 811, 843, 852, 860, 861, 872, 924, 932, 945, 955, 958, 962, 966, 972, 984, 988, 994, 1013, 1033, 1038, 1048, 1049, 1054, 1098, 1122, 1132, 1136, 1144, 1162, 1186, 1194, 1199, 1230, 1241, 1246, 1257, 1266, 1280, 1310, 1325, 1334, 1338, 1354, 1361, 1391, 1398, 1399, 1406, 1410, 1428, 1429, 1438, 1474, 1486, 1490, 1490, 1494, 1500, 1508, 1512, 1518, 1525, 1548, 1554, 1620, 1626, 1640, 1657, 1670, 3024, 3028, 3032, 3053, 3098, 3100, 3102, 3108, 3108, 3111, 3116, 3130, 3144, 3171, 3172, 3174, 3184, 3188, 3194, 3199, 3201, 3217, 3219, 3223, 3828
Zero-point energy: 261.9 kcal/mol
Entropy at 298.15 K (vibrations below 60 cm^-1 counted as 60): 630.2 J/(mol K)
Rotational constants (GHz): 0.368, 0.200, 0.157

49
C[C@H](c1cccc2ccccc12)N(O)c1ccc(C(C)(C)C)cc1
H -1.1677 0.6088 2.2970
C -0.8514 -0.2091 1.6668
H -3.1607 1.3690 1.6769
C 3.5053 2.6288 0.0298
H -3.6373 -1.1890 -1.0139
C 0.5156 -0.4390 1.5295
H 0.4627 -0.6018 -2.0427
H -3.8672 -2.8264 0.9547
C 0.4199 0.4661 -1.9002
C 4.2049 -1.4934 -1.1380
O 3.1365 -1.1924 1.5237
C -0.8070 2.5320 -2.1645
H 1.2312 0.1878 2.0399
H 4.9121 -1.2116 -0.3623
C 2.6478 0.4804 -0.7341
H 0.3885 -3.1127 -0.5298
C 1.3630 2.5520 -1.0797
H -5.0850 -1.7828 1.6875
C -4.0128 -1.9715 1.6139
C -1.3218 -2.0400 0.2108
H 4.2171 -2.5779 -1.2332
H 0.1360 4.2911 -1.4082
C 1.4833 1.1424 -1.2437
H 2.1308 -1.4237 -1.5649
C 0.9632 -1.4685 0.7139
H -4.9032 -0.2077 -0.2705
H -3.2863 0.2467 3.0397
N 2.3484 -1.7137 0.4418
C 2.3947 3.2767 -0.4378
H -3.6428 -2.2405 2.6034
C 2.7981 -1.0297 -0.8010
H 4.2947 3.1806 0.5206
H 4.5304 -1.0498 -2.0772
H 4.4985 0.7424 0.2799
C -3.8263 -0.3805 -0.3081
C 0.0355 -2.2876 0.0751
H -4.7002 0.5941 2.0454
H -1.6888 3.0505 -2.5139
H 2.2880 4.3477 -0.3240
H -1.4851 0.5906 -2.8313
C 0.2043 3.2202 -1.5492
H 3.4777 -1.9958 1.9231
C -0.6902 1.1378 -2.3437
C 3.6232 1.2323 -0.1183
C -3.6208 0.4422 2.0206
H -2.0207 -2.6862 -0.3041
H -3.3430 0.5200 -0.6886
C -3.2960 -0.7230 1.0893
C -1.7970 -0.9859 0.9997